# Geometry and vibrations, calculated (isolated molecules, Å, at the energy minimum)

## CP(C)/C=C(/C1CC1)C(F)(F)F, C8H12F3P

Harmonic vibrations (cm^-1): 28, 59, 67, 104, 124, 160, 188, 194, 215, 233, 266, 294, 301, 360, 379, 465, 518, 555, 603, 685, 692, 725, 753, 781, 810, 837, 846, 866, 885, 911, 931, 953, 973, 1045, 1057, 1086, 1136, 1145, 1170, 1203, 1206, 1228, 1248, 1317, 1333, 1363, 1427, 1468, 1470, 1474, 1479, 1486, 1516, 1669, 3028, 3036, 3117, 3119, 3126, 3130, 3151, 3153, 3155, 3167, 3237, 3250
Zero-point energy: 117.2 kcal/mol
Entropy at 298.15 K (vibrations below 60 cm^-1 counted as 60): 485.0 J/(mol K)
Rotational constants (GHz): 1.053, 0.621, 0.465

24
CP(C)/C=C(/C1CC1)C(F)(F)F
C 2.30 -1.41 -0.23
P 0.70 -1.94 -0.97
C 1.02 -1.42 -2.70
C -0.37 -0.54 -0.51
C -0.80 -0.10 0.68
C -1.67 1.10 0.86
C -1.03 2.41 1.25
C -1.63 2.24 -0.12
C -0.42 -0.75 1.97
F 0.54 -0.06 2.61
F 0.05 -2.00 1.82
F -1.46 -0.82 2.81
H 2.53 -0.38 -0.47
H 3.09 -2.06 -0.62
H 2.28 -1.53 0.85
H 1.76 -2.10 -3.14
H 0.11 -1.51 -3.28
H 1.40 -0.40 -2.77
H -0.75 0.02 -1.37
H -2.62 0.90 1.32
H 0.05 2.43 1.32
H -1.55 3.03 1.97
H -0.95 2.17 -0.95
H -2.57 2.73 -0.33

## CP(C)/C=C(\C1CC1)C(F)(F)F, C8H12F3P

Harmonic vibrations (cm^-1): 36, 56, 63, 107, 124, 161, 183, 192, 206, 228, 261, 294, 302, 351, 384, 412, 527, 570, 656, 681, 694, 725, 731, 797, 815, 833, 843, 868, 892, 915, 932, 948, 972, 1036, 1063, 1096, 1131, 1137, 1169, 1206, 1207, 1230, 1288, 1315, 1330, 1340, 1431, 1467, 1469, 1476, 1479, 1484, 1518, 1670, 3031, 3036, 3121, 3121, 3129, 3146, 3147, 3153, 3155, 3159, 3236, 3253
Zero-point energy: 117.2 kcal/mol
Entropy at 298.15 K (vibrations below 60 cm^-1 counted as 60): 486.8 J/(mol K)
Rotational constants (GHz): 1.127, 0.562, 0.437

24
CP(C)/C=C(\C1CC1)C(F)(F)F
C 1.46 -2.88 0.67
P 1.09 -1.45 -0.41
C -0.52 -2.01 -1.10
C 0.53 -0.30 0.88
C -0.22 0.80 0.74
C -0.77 1.33 -0.53
C 0.05 1.35 -1.79
C -0.24 2.64 -1.08
C -0.59 1.60 1.96
F -1.91 1.84 1.99
F 0.01 2.80 1.96
F -0.27 1.01 3.11
H 1.73 -3.73 0.05
H 2.32 -2.65 1.30
H 0.62 -3.16 1.30
H -0.97 -1.22 -1.70
H -0.34 -2.87 -1.75
H -1.22 -2.30 -0.31
H 0.88 -0.54 1.88
H -1.84 1.19 -0.66
H 1.05 0.97 -1.74
H -0.47 1.15 -2.72
H 0.57 3.10 -0.54
H -0.95 3.32 -1.52